# Conformers of C[C@@H](C[C@@H]1CCC[C@@H](C(C)(C)C)C1)O[C@]1(S)S[C@@H]1C(F)(F)NN (calculated, gas phase, atoms numbered as in the SMILES, hydrogens last, ±0.1 kcal/mol)

{"conformer": "1", "shape": "C1-C2-C3-C4 -60°; C2-C3-C4-C5 -60°; C7-C8-C9-C10 46°; C1-C2-O14-C15 111°; C2-O14-C15-S16 70°; C3 on C4 equatorial; C9 on C8 axial", "relative_energy_kcal_per_mol": 0.00}
{"conformer": "2", "shape": "C1-C2-C3-C4 -171°; C2-C3-C4-C5 -169°; C7-C8-C9-C10 -67°; C1-C2-O14-C15 98°; C2-O14-C15-S16 74°", "relative_energy_kcal_per_mol": 0.67}
{"conformer": "3", "shape": "C1-C2-C3-C4 -177°; C2-C3-C4-C5 -86°; C7-C8-C9-C10 53°; C1-C2-O14-C15 97°; C2-O14-C15-S16 64°", "relative_energy_kcal_per_mol": 1.68}
{"conformer": "4", "shape": "C1-C2-C3-C4 -59°; C2-C3-C4-C5 -57°; C7-C8-C9-C10 -40°; C1-C2-O14-C15 104°; C2-O14-C15-S16 -65°; C3 on C4 equatorial; C9 on C8 axial", "relative_energy_kcal_per_mol": 2.55}
{"conformer": "5", "shape": "C1-C2-C3-C4 -66°; C2-C3-C4-C5 -153°; C7-C8-C9-C10 53°; C1-C2-O14-C15 118°; C2-O14-C15-S16 71°; hydrogen bond N22-H···O14 2.18 Å", "relative_energy_kcal_per_mol": 4.12}